Relaxed molecules: calculated positions (Å); atoms in the order of the SMILES, hydrogens last

atom	x (Å)	y (Å)	z (Å)
C1	2.190	1.166	-0.001
C2	1.458	0.191	-0.923
C3	0.357	-0.537	-0.201
C4	0.607	-1.799	0.339
C5	-0.382	-2.465	1.042
C6	-1.618	-1.845	1.186
N7	-1.882	-0.645	0.681
C8	-0.918	0.014	-0.005
B9	-1.447	1.415	-0.515
O10	-0.664	2.279	-1.218
O11	-2.729	1.744	-0.223
H12	3.001	1.665	-0.530
H13	2.612	0.643	0.858
H14	1.505	1.929	0.365
H15	2.165	-0.546	-1.308
H16	1.055	0.735	-1.773
H17	1.580	-2.254	0.199
H18	-0.209	-3.443	1.465
H19	-2.421	-2.329	1.725
H20	-1.151	3.076	-1.441
H21	-3.108	1.009	0.278

SMILES: CCc1cccnc1B(O)O


atom	x (Å)	y (Å)	z (Å)
C1	1.852	1.552	-2.181
C2	0.751	1.042	-1.631
C3	0.103	1.593	-0.399
C4	0.025	0.577	0.720
O5	-0.852	-0.484	0.286
P6	-1.108	-1.680	1.265
O7	-1.493	-1.351	2.631
O8	0.230	-2.513	1.130
O9	-2.152	-2.542	0.455
H10	2.339	2.422	-1.759
H11	2.292	1.118	-3.067
H12	0.284	0.171	-2.072
H13	-0.913	1.927	-0.621
H14	0.664	2.457	-0.037
H15	1.008	0.153	0.932
H16	-0.385	1.013	1.630
H17	0.395	-3.035	1.919
H18	-3.040	-2.417	0.800

SMILES: C=CCCOP(=O)(O)O


atom	x (Å)	y (Å)	z (Å)
O1	1.255	-2.482	-0.268
C2	0.597	-1.515	-0.012
N3	-0.776	-1.357	-0.230
C4	-1.239	-0.119	0.123
O5	-2.360	0.301	0.088
C6	0.021	0.658	0.560
N7	0.273	1.709	-0.523
O8	0.936	1.368	-1.486
O9	-0.237	2.794	-0.331
N10	1.013	-0.345	0.596
H11	-1.351	-2.095	-0.598
H12	-0.129	1.224	1.472
H13	1.996	-0.140	0.610

SMILES: O=C1NC(=O)[C@H]([N+](=O)[O-])N1


atom	x (Å)	y (Å)	z (Å)
C1	3.775	-0.057	-0.447
C2	2.346	0.233	-0.487
C3	1.166	0.479	-0.524
C4	-0.269	0.734	-0.535
C5	-0.993	0.018	0.618
N6	-0.857	-1.440	0.391
O7	-0.041	-1.966	1.106
C8	-2.458	0.433	0.606
N9	-3.320	-0.466	0.081
O10	-2.783	1.527	1.018
H11	4.336	0.814	-0.111
H12	3.979	-0.879	0.235
H13	4.138	-0.336	-1.434
H14	-0.704	0.412	-1.482
H15	-0.477	1.798	-0.422
H16	-0.545	0.286	1.575
H17	-3.000	-1.363	-0.235
H18	-4.294	-0.227	0.046

SMILES: CC#CC[C@H](N=O)C(N)=O


atom	x (Å)	y (Å)	z (Å)
O1	1.203	-1.848	-1.164
B2	1.999	-1.305	-0.207
O3	3.215	-1.837	0.065
C4	1.484	-0.033	0.595
O5	2.617	0.431	1.351
C6	0.352	-0.361	1.516
C7	-0.951	-0.118	1.315
C8	-1.544	0.453	0.125
C9	-1.218	0.476	-1.201
C10	-2.258	1.201	-1.859
C11	-3.140	1.556	-0.894
O12	-2.730	1.109	0.319
H13	1.608	-2.617	-1.572
H14	3.658	-1.308	0.737
H15	1.162	0.738	-0.115
H16	2.336	1.164	1.901
H17	0.649	-0.828	2.449
H18	-1.652	-0.361	2.103
H19	-0.380	-0.026	-1.650
H20	-2.342	1.414	-2.910
H21	-4.066	2.101	-0.905

SMILES: OB(O)[C@H](O)/C=C\c1ccco1


atom	x (Å)	y (Å)	z (Å)
C1	-0.084	0.855	-3.330
S2	0.756	1.608	-1.934
O3	2.132	1.063	-1.929
C4	-0.134	0.671	-0.637
Cl5	-1.798	1.291	-0.550
C6	0.604	0.843	0.675
C7	-0.005	0.045	1.802
O8	0.031	-1.337	1.398
C9	-0.472	-2.200	2.288
F10	0.191	-2.181	3.450
F11	-1.755	-1.953	2.576
F12	-0.386	-3.415	1.781
H13	0.123	-0.213	-3.312
H14	0.343	1.305	-4.223
H15	-1.151	1.061	-3.277
H16	-0.177	-0.375	-0.937
H17	0.609	1.897	0.956
H18	1.635	0.529	0.510
H19	-1.038	0.336	1.984
H20	0.577	0.170	2.712

SMILES: C[S@](=O)[C@H](Cl)CCOC(F)(F)F


atom	x (Å)	y (Å)	z (Å)
N1	0.458	-3.131	-4.438
C2	0.149	-2.374	-3.619
C3	-0.231	-1.438	-2.601
C4	0.386	-0.189	-2.536
C5	0.019	0.708	-1.544
C6	-0.962	0.379	-0.609
C7	-1.324	1.323	0.507
C8	-0.616	0.932	1.802
Br9	-1.331	2.054	3.250
C10	0.871	1.075	1.755
C11	1.709	0.323	2.744
C12	1.692	-0.106	1.306
C13	-1.579	-0.869	-0.692
C14	-1.221	-1.779	-1.677
H15	1.147	0.069	-3.257
H16	0.503	1.674	-1.491
H17	-1.046	2.345	0.248
H18	-2.400	1.307	0.674
H19	-0.888	-0.081	2.093
H20	1.220	2.057	1.465
H21	2.594	0.808	3.123
H22	1.184	-0.292	3.460
H23	2.561	0.092	0.697
H24	1.163	-1.013	1.053
H25	-2.351	-1.132	0.020
H26	-1.703	-2.744	-1.739

SMILES: N#Cc1ccc(C[C@H](Br)C2CC2)cc1


atom	x (Å)	y (Å)	z (Å)
C1	1.647	-0.419	-0.072
C2	0.583	-0.229	1.004
C3	1.104	0.653	2.133
C4	-0.738	0.325	0.429
C5	-0.483	1.624	-0.326
O6	-0.164	2.693	0.127
N7	-0.636	1.366	-1.682
C8	-1.083	0.095	-1.971
O9	-1.213	-0.379	-3.071
C10	-1.403	-0.565	-0.643
C11	-1.104	-2.048	-0.643
O12	-1.130	-2.718	0.360
H13	2.527	-0.894	0.359
H14	1.960	0.539	-0.491
H15	1.308	-1.052	-0.894
H16	0.336	-1.205	1.422
H17	0.358	0.765	2.919
H18	1.993	0.202	2.572
H19	1.363	1.647	1.773
H20	-1.414	0.534	1.255
H21	-0.430	2.051	-2.392
H22	-2.492	-0.495	-0.541
H23	-0.892	-2.490	-1.630

SMILES: CC(C)[C@H]1C(=O)NC(=O)[C@H]1C=O